## Computed electron affinities of radicals (gas phase, 298.15 K, machine-learned potential, ±0.5 kcal/mol)

radical                       anion                          electron affinity (kcal/mol)
[O]P(=O)(O)C1CC(C(F)(F)F)CO1  O=P([O-])(O)C1CC(C(F)(F)F)CO1  109.6
[O]P(=O)(O)OC1CC(O)CO1        O=P([O-])(O)OC1CC(O)CO1        111.6
[O]S(=O)(=O)OC1CCCO1          O=S(=O)([O-])OC1CCCO1          110.5
[O]CC1COC([N+](=O)[O-])C1     O=[N+]([O-])C1CC(C[O-])CO1     59.1
[O]CC1CC([N+](=O)[O-])CO1     O=[N+]([O-])C1COC(C[O-])C1     60.4
[O]C1CC([N+](=O)[O-])CO1      O=[N+]([O-])C1COC([O-])C1      67.8